Distorted molecules, computed positions (Å) and forces (eV/Å, ±0.009). Atoms in the order of the SMILES, hydrogens last

COc1ccc(C=C=Cc2ccc(N)cc2)cc1:

Energy above the relaxed shape: 8.573 eV

atom,x (Å),y (Å),z (Å),Fx (eV/Å),Fy (eV/Å),Fz (eV/Å)
C1,-2.849,2.116,5.362,3.068,2.638,-11.305
O2,-2.778,0.972,4.263,-4.841,0.413,12.313
C3,-2.296,1.314,3.231,5.029,4.153,-6.234
C4,-2.135,0.338,2.384,1.977,-7.380,-7.959
C5,-1.409,0.416,1.087,-1.887,4.774,1.891
C6,-1.022,1.764,0.530,-0.226,-3.787,3.836
C7,-0.300,1.931,-0.769,-5.279,-10.356,2.215
C8,-0.299,0.928,-1.630,1.021,-0.022,-2.003
C9,-0.149,0.051,-2.651,2.136,0.540,3.672
C10,0.977,-0.984,-2.743,-6.137,3.067,-2.039
C11,1.850,-1.030,-1.786,7.262,-1.006,5.397
C12,2.973,-1.968,-1.889,-2.860,1.415,-0.875
C13,2.993,-2.884,-2.957,4.781,0.966,6.781
N14,4.035,-3.872,-2.852,-11.215,4.841,-12.443
C15,1.991,-2.702,-3.751,-3.268,-2.670,-6.436
C16,0.922,-1.862,-3.816,2.266,1.662,3.875
C17,-1.074,2.715,1.615,0.703,0.103,-3.367
C18,-1.605,2.480,2.863,-0.952,2.933,1.461
H19,-3.433,2.886,4.846,-0.148,-0.195,0.815
H20,-1.859,2.459,5.502,1.077,0.346,-0.040
H21,-3.137,1.729,6.126,-4.152,-4.592,8.633
H22,-2.479,-0.810,2.499,0.510,3.008,0.546
H23,-1.433,-0.439,0.510,0.295,-1.617,-1.183
H24,0.009,2.779,-0.790,4.274,9.882,-1.626
H25,-0.933,-0.047,-3.295,-1.932,-0.155,-1.926
H26,1.982,-0.389,-0.790,-1.091,-0.993,-2.609
H27,3.736,-1.949,-1.178,0.960,-0.003,1.193
H28,3.874,-4.548,-3.456,0.154,-4.146,-2.597
H29,4.507,-3.860,-2.187,9.328,-0.249,13.093
H30,1.951,-3.338,-4.577,0.191,-1.647,-1.477
H31,0.085,-1.811,-4.414,-1.049,-0.466,-1.767
H32,-0.678,3.688,1.264,-0.308,-0.230,1.093
H33,-1.668,3.381,3.551,0.316,-1.227,-0.925

S[C@@H](Cl)Cc1ccco1:

Energy above the relaxed shape: 0.188 eV

atom,x (Å),y (Å),z (Å),Fx (eV/Å),Fy (eV/Å),Fz (eV/Å)
S1,1.474,-1.703,1.096,-0.401,-0.021,-0.274
C2,0.023,-1.970,-0.009,0.869,-0.285,1.674
Cl3,-0.671,-3.601,0.237,-0.123,0.177,-0.016
C4,-0.981,-0.887,0.269,-0.883,-0.075,0.954
C5,-0.467,0.463,-0.011,-0.191,0.684,1.212
C6,-0.274,1.566,0.782,0.349,-0.476,-0.521
C7,0.324,2.560,-0.091,-0.770,-0.330,1.128
C8,0.380,2.018,-1.308,-0.659,-1.776,-0.080
O9,-0.118,0.697,-1.271,0.948,1.579,-1.034
H10,2.125,-2.793,0.691,0.072,-0.089,-0.020
H11,0.373,-1.955,-1.003,0.215,0.095,-1.096
H12,-1.823,-1.106,-0.379,-0.371,0.094,0.020
H13,-1.327,-0.893,1.336,0.307,-0.295,-0.938
H14,-0.482,1.625,1.844,0.104,0.062,-0.283
H15,0.585,3.553,0.189,0.207,0.394,0.002
H16,0.649,2.359,-2.266,0.326,0.261,-0.728

C[S@@](=O)[C@H]1C=N1:

Energy above the relaxed shape: 3.212 eV

atom,x (Å),y (Å),z (Å),Fx (eV/Å),Fy (eV/Å),Fz (eV/Å)
C1,0.575,1.561,0.206,-0.560,1.252,3.573
S2,-0.462,0.783,-0.855,-4.206,-2.437,-0.144
O3,0.159,0.121,-1.995,1.613,0.092,-1.272
C4,-0.786,-0.817,0.193,-7.329,14.150,6.661
C5,-0.289,-1.869,-0.141,10.095,-15.416,-2.836
N6,0.381,-1.456,0.952,-1.790,-0.987,-3.836
H7,0.042,1.811,1.231,0.454,-0.142,-2.342
H8,0.898,2.420,-0.313,0.608,1.171,-0.177
H9,1.342,0.962,0.551,2.050,-1.307,0.228
H10,-1.647,-0.691,0.949,0.599,0.005,-1.820
H11,0.000,-2.919,-0.843,-1.534,3.619,1.968

O=[N+]([O-])C[C@@H](F)c1ccco1:

Energy above the relaxed shape: 4.707 eV

atom,x (Å),y (Å),z (Å),Fx (eV/Å),Fy (eV/Å),Fz (eV/Å)
O1,-3.471,0.283,-1.144,2.139,-1.127,3.471
N2,-2.998,0.103,0.154,-3.589,2.376,-11.287
O3,-3.746,0.339,0.990,-1.620,0.114,5.159
C4,-1.627,-0.159,0.148,-4.445,-6.853,11.905
C5,-0.763,0.647,-0.387,7.892,0.657,-9.903
F6,-0.785,1.906,-0.123,-1.202,3.606,1.361
C7,0.695,0.182,-0.230,-0.807,-1.729,1.265
C8,1.781,-0.208,-1.032,-5.504,3.180,-3.393
C9,2.852,-0.509,-0.310,1.672,-0.537,4.364
C10,2.320,-0.366,0.997,4.212,-2.335,1.272
O11,1.077,-0.128,1.199,-2.333,2.126,-5.093
H12,-1.558,-1.266,0.106,0.610,0.900,-0.789
H13,-1.543,0.004,1.328,0.611,-0.679,-1.483
H14,-1.028,0.453,-1.532,1.045,1.087,1.342
H15,1.693,0.046,-2.116,0.254,-0.701,0.986
H16,3.856,-0.786,-0.639,-0.575,0.217,0.488
H17,2.681,-0.569,1.974,1.640,-0.302,0.337

N=C/C=C\S:

Energy above the relaxed shape: 0.174 eV

atom,x (Å),y (Å),z (Å),Fx (eV/Å),Fy (eV/Å),Fz (eV/Å)
N1,-0.181,-1.021,1.210,-0.024,0.010,0.099
C2,0.646,-0.080,0.889,0.015,-0.523,1.350
C3,0.568,0.722,-0.309,-2.313,-2.117,-0.667
C4,-0.339,0.578,-1.330,0.249,-0.162,1.382
S5,-1.706,-0.500,-1.387,0.076,0.649,-1.182
H6,0.002,-1.439,2.135,0.192,0.409,-0.670
H7,1.460,0.166,1.603,-0.315,0.087,-0.564
H8,1.271,1.455,-0.373,1.821,1.898,-0.423
H9,-0.286,1.246,-2.168,0.008,0.136,-0.247
H10,-1.453,-1.115,-0.255,0.290,-0.386,0.919

CCCC(=S)c1ccc(N)cc1:

Energy above the relaxed shape: 11.825 eV

atom,x (Å),y (Å),z (Å),Fx (eV/Å),Fy (eV/Å),Fz (eV/Å)
C1,-1.816,-1.283,-3.170,5.099,10.385,-7.498
C2,-0.858,-0.272,-2.452,-0.293,2.442,-2.321
C3,-1.492,0.552,-1.394,-5.181,2.605,2.259
C4,-0.713,1.474,-0.514,4.244,3.395,-2.326
S5,-0.383,3.075,-1.094,-0.990,-1.596,0.726
C6,0.257,0.971,0.479,-10.739,-8.290,-3.268
C7,-0.253,-0.404,0.915,5.981,-0.064,-0.345
C8,0.866,-1.077,1.878,-6.617,0.530,-3.315
C9,1.514,-0.476,2.879,-12.459,15.483,-22.233
N10,2.204,-0.835,3.640,15.674,-8.704,20.278
C11,1.854,1.042,2.170,-5.601,-7.602,-0.182
C12,1.087,1.564,1.228,5.688,7.027,1.141
H13,-1.289,-1.771,-4.006,-0.392,0.187,0.397
H14,-2.403,-1.828,-2.754,-5.949,-6.845,6.208
H15,-2.676,-0.522,-3.648,2.204,-1.769,0.484
H16,-0.097,-0.737,-2.012,3.190,-2.544,1.810
H17,-0.105,0.583,-3.131,-2.851,-2.507,1.201
H18,-2.073,0.082,-0.476,0.465,-0.369,-2.483
H19,-2.343,1.267,-1.864,1.888,-1.640,0.823
H20,-0.833,-1.104,0.141,1.377,1.530,2.387
H21,0.474,-1.993,2.094,-0.447,-3.306,0.428
H22,1.988,-1.675,4.097,0.035,-2.017,0.427
H23,2.734,-0.309,4.312,0.191,0.812,-0.364
H24,2.458,1.497,2.704,5.861,4.653,4.577
H25,1.355,2.633,0.808,-0.379,-1.792,1.191